Enthalpies of isomers (computed, isolated molecules, 298.15 K)

**C21H35NO2 (±0.3 kcal/mol)**

isomer,ΔH relative to the lowest isomer listed (kcal/mol)
C#C[C@]1(C(C)(C)C)C[C@@H](C[C@H]2CCC[C@H]2NC(C)=O)C[C@@H](OC)C1,0.0
C#C[C@]1(C(C)(C)C)C[C@H](C[C@H]2CCC[C@@H]2NC(C)=O)C[C@H](OC)C1,4.6

**C13H16N4O2S (±0.3 kcal/mol)**

isomer,ΔH relative to the lowest isomer listed (kcal/mol)
O[C@H](c1nncc2sncc12)[C@H]1CNC[C@H]2CC[C@H]2O1,0.0
O[C@H](c1nncc2sncc12)[C@H]1CNC[C@@H]2CC[C@@H]2O1,2.1
O[C@H](c1nncc2sncc12)[C@H]1CNC[C@@H]2CC[C@H]2O1,2.2
O[C@H](c1nncc2sncc12)[C@H]1CNC[C@H]2CC[C@@H]2O1,3.5

**C15H24BrF3N2O (±0.3 kcal/mol)**

isomer,ΔH relative to the lowest isomer listed (kcal/mol)
N[C@H]1NC[C@]2(Br)CCC[C@]12OC[C@@H]1CCC[C@H]1CC(F)(F)F,0.0
N[C@H]1NC[C@]2(Br)CCC[C@]12OC[C@@H]1CCC[C@@H]1CC(F)(F)F,2.9
N[C@H]1NC[C@]2(Br)CCC[C@]12OC[C@H]1CCC[C@H]1CC(F)(F)F,3.6
N[C@H]1NC[C@]2(Br)CCC[C@@]12OC[C@H]1CCC[C@@H]1CC(F)(F)F,10.8

**C6H10BrNO (±0.4 kcal/mol)**

isomer,ΔH relative to the lowest isomer listed (kcal/mol)
O=C[C@H]1CCC[C@H](Br)N1,0.0
O=CN(CBr)CC1CC1,17.7
C=C(C)CC(=N)OCBr,18.1
C=CCCOC(=N)CBr,21.9
O=CC1CCN(Br)CC1,27.2
O=N[C@H](Br)CC1CCC1,70.6

**C7H12O5 (±0.2 kcal/mol)**

isomer,ΔH relative to the lowest isomer listed (kcal/mol)
COC(=O)[C@H](O)[C@@H](O)C[C@@H]1CO1,0.0
COC(=O)[C@H](O)[C@@H](O)C[C@H]1CO1,0.6
COC(=O)[C@H](O)[C@H](O)C[C@@H]1CO1,1.1
COC(=O)[C@H](O)[C@H](O)C[C@H]1CO1,1.1

**C11H13Cl (±0.5 kcal/mol)**

isomer,ΔH relative to the lowest isomer listed (kcal/mol)
Cl[C@H]1CC[C@@H](c2ccccc2)C1,0.0
Cl[C@H]1CCC[C@@H]1c1ccccc1,0.4
CCc1cccc(/C=C/CCl)c1,12.3
ClCc1ccc(C2CCC2)cc1,20.8
ClCCc1cccc(C2CC2)c1,21.3

**C7H7N3O2 (±0.2 kcal/mol)**

isomer,ΔH relative to the lowest isomer listed (kcal/mol)
O/N=C\c1ncnc2c1OCC2,0.0
O/N=C/c1ncnc2c1OCC2,0.1

**C5H9FO (±0.17 kcal/mol)**

isomer,ΔH relative to the lowest isomer listed (kcal/mol)
CC[C@H](F)[C@H]1CO1,0.0
CC[C@H](F)[C@@H]1CO1,0.4